**Geometry, computed (isolated molecules, Å, at the energy minimum)**

CN(C)C/C=N\CCc1ccccc1, C12H18N2

32
C12H18N2
C -0.3136 -1.1918 2.3715
H 0.0312 -3.1915 -2.5788
H 2.3898 -1.4979 0.4384
C 0.4301 1.9083 1.2306
H -1.0230 -1.5680 1.6282
C 1.3794 -0.2116 -1.9639
C 0.3825 -1.7305 -0.4217
H 0.4715 0.4071 -2.0296
H 1.3098 3.3075 -0.1362
N 1.0731 -1.2386 1.9400
H 2.0007 0.1942 -1.1670
H -2.7299 0.7221 1.0374
C -1.8405 1.2833 0.7769
H -0.3939 -1.8228 3.2572
H 1.9266 -0.1345 -2.9018
H 0.0067 -2.7532 -0.3307
C 0.4243 2.7404 0.1157
H -1.6713 0.2277 3.2292
H 0.7716 -2.0551 -3.7116
C -1.8508 2.1120 -0.3395
H -0.7220 3.4936 -1.5374
C 1.3375 -1.4638 0.7181
N 1.0681 -1.6074 -1.6972
C -0.6867 0.2422 2.7593
C 0.2410 -2.1393 -2.7647
H 1.3196 1.8253 1.8410
H -2.7443 2.1919 -0.9428
C -0.7021 1.1711 1.5769
H -0.4855 -1.0555 -0.3658
H 0.0323 0.5937 3.4996
H -0.7164 -1.6030 -2.8579
C -0.7158 2.8442 -0.6733

Rotational constants (GHz): 0.821, 0.582, 0.424

CC(=O)[C@H]1CCC[C@@H]1Cl, C7H11ClO

20
C7H11ClO
C 0.2582 0.7419 -1.3259
C 0.6491 -0.9481 0.4198
C 0.3092 0.5579 0.1919
C -0.0578 -0.6408 -1.8685
H 1.5571 -1.0687 1.0060
H 1.8113 -1.5460 -1.3113
H -0.5443 1.9624 2.5894
H 0.1543 -0.7348 -2.9307
H 0.4303 -2.5966 -1.0096
O -2.0459 0.9843 0.1857
H -1.1243 -0.8121 -1.7062
H -0.1583 -1.4332 0.9710
H -0.4254 0.2231 2.7949
Cl 1.8721 1.2827 -1.9177
H 1.0657 1.2009 0.6402
H -0.4462 1.5062 -1.6330
C -1.0176 1.0129 2.3343
H -2.0326 1.0010 2.7183
C 0.7732 -1.5644 -0.9829
C -1.0283 0.8714 0.8344

Rotational constants (GHz): 2.121, 0.959, 0.864

O=C(Cc1ccccc1)[C@H]1N[C@H]1CNC1CCCCC1, C17H24N2O

44
C17H24N2O
H 0.4226 -3.9172 -0.9679
C 2.1157 2.9981 -0.8056
H 1.9428 3.8213 -1.5059
H 2.6384 -1.0967 1.3732
C 1.7427 -1.6786 1.2046
H 1.0358 -0.0742 -1.5448
C 0.4991 -3.2629 -0.1110
C 0.7743 2.4231 -0.3602
C 0.8591 0.7569 -2.2338
C -1.3551 0.3250 -0.1375
C 2.9592 1.9295 -1.4922
H 2.8037 0.5434 -3.1457
H 3.9111 2.3485 -1.8215
H -1.4635 -3.7439 0.6139
C 0.6801 -1.5827 2.0946
N -3.7572 0.4653 0.8232
H 0.9544 1.6458 0.3885
N -1.3203 1.3005 -1.2207
H -3.3000 1.1791 1.3899
H 2.0443 2.0994 -3.4277
H -2.3744 -2.9573 2.6847
H -1.9263 2.0763 -0.9807
H -0.6942 -0.5035 -0.3984
H 2.6489 3.4171 0.0490
H -1.0136 0.7230 0.8242
H -3.9050 -1.6576 1.2299
H 0.3046 0.3603 -3.0852
C 1.6541 -2.5176 0.0973
H 0.1628 3.1933 0.1171
H 3.1902 1.1387 -0.7706
H 0.7412 -0.9159 2.9452
C -0.5633 -3.1668 0.7829
H -0.1571 2.6228 -2.2709
C -3.2275 -0.8151 1.2886
H -1.3453 -2.0994 3.8555
C -2.3080 -0.8145 2.4623
C 0.0114 1.8213 -1.5434
O -2.0245 0.2077 3.0524
C -0.4826 -2.3279 1.8919
C -1.6639 -2.1413 2.8160
C 2.2065 1.3242 -2.6722
C -2.7479 -0.2141 0.0076
H -3.1532 -0.6427 -0.9004
H 2.4800 -2.5907 -0.5962

Rotational constants (GHz): 0.465, 0.259, 0.206